Conformers of C=C/C=C/C=C/c1ccncc1 (computed, gas phase, atoms numbered as in the SMILES, hydrogens last, from a machine-learned potential, ±0.1 kcal/mol)

| conformer | shape | ΔE (kcal/mol) |
| --- | --- | --- |
| 1 | C1-C2-C3-C4 180°; C3-C4-C5-C6 180°; C5-C6-C7-C8 2° | 0.00 |
| 2 | C1-C2-C3-C4 -25°; C3-C4-C5-C6 179°; C5-C6-C7-C8 177° | 3.12 |
| 3 | C1-C2-C3-C4 180°; C3-C4-C5-C6 -25°; C5-C6-C7-C8 171° | 3.31 |
| 4 | C1-C2-C3-C4 -31°; C3-C4-C5-C6 -29°; C5-C6-C7-C8 169° | 6.35 |